## Bonds broken and formed (computed, gas phase, 298.15 K, bond dissociation enthalpies in kcal/mol, machine-learned potential, ±0.5 kcal/mol)

NC(O)C(=O)OCO + ClCl (chlorine) → O=C(OCO)C(O)Cl + NCl; broken C-N in NC(O)C(=O)OCO 75.0, Cl-Cl in ClCl (chlorine) 57.8; formed C-Cl in O=C(OCO)C(O)Cl 68.7, N-Cl in NCl 61.3; ΔH 132.8 - 130.0 = 2.8 kcal/mol

O=[N+]([O-])CCCCl + N (ammonia) → N[N+](=O)[O-] + CCCCl; broken N-C in O=[N+]([O-])CCCCl 62.0, N-H in N (ammonia) 107.2; formed N-N in N[N+](=O)[O-] 51.5, C-H in CCCCl 101.9; ΔH 169.2 - 153.4 = 15.8 kcal/mol

OCC=NCBr + CCl (chloromethane) → CC=NCBr + OCCl; broken C-C in OCC=NCBr 90.2, C-Cl in CCl (chloromethane) 83.6; formed C-C in CC=NCBr 92.9, C-Cl in OCCl 83.2; ΔH 173.8 - 176.1 = -2.3 kcal/mol

O=C(CBr)C[N+](=O)[O-] + CCl (chloromethane) → CCBr (bromoethane) + O=C(Cl)C[N+](=O)[O-]; broken C-C in O=C(CBr)C[N+](=O)[O-] 82.2, C-Cl in CCl (chloromethane) 83.6; formed C-C in CCBr (bromoethane) 90.3, C-Cl in O=C(Cl)C[N+](=O)[O-] 82.3; ΔH 165.8 - 172.6 = -6.8 kcal/mol